**Computed bond dissociation enthalpies (isolated molecules, 298.15 K, some bonds left out, ±0.02 eV)**

O=CN1CCOC(O)C1:

bond: radicals formed, bond dissociation enthalpy (eV)
- C-H: O=CN1[CH]C(O)OCC1 + [H], 4.094
- C-N: [CH]=O + OC1C[N]CCO1, 4.109
- C-H: O=[C]N1CCOC(O)C1 + [H], 4.121
- C-H: O=CN1CCO[C](O)C1 + [H], 4.129
- C-H: O=CN1[CH]COC(O)C1 + [H], 4.140
- C-H: O=CN1C[CH]OC(O)C1 + [H], 4.265
- C-O: O=CN1C[CH]OCC1 + [OH], 4.349
- O-H: [O]C1CN(C=O)CCO1 + [H], 4.637

CCCC(=O)CO:

- C-H: CCCC(=O)[CH]O + [H], 3.512
- C-C: CCC[C]=O + [CH2]O, 3.576
- C-C: [CH2]C + [CH2]C(=O)CO, 3.621
- C-C: [CH2]CC + O=[C]CO, 3.768
- C-C: [CH3] + [CH2]CC(=O)CO, 3.895
- C-O: [CH2]C(=O)CCC + [OH], 3.920
- C-H: CC[CH]C(=O)CO + [H], 3.982
- C-H: C[CH]CC(=O)CO + [H], 4.282
- C-H: [CH2]CCC(=O)CO + [H], 4.416
- O-H: CCCC(=O)C[O] + [H], 4.671

Cc1ncn[nH]1:

- C-H: [CH2]c1ncn[nH]1 + [H], 4.002
- N-H: CC1=NC=N[N]1 + [H], 4.579
- C-C: [CH3] + [c]1ncn[nH]1, 4.857
- C-H: Cc1n[c]n[nH]1 + [H], 5.142

COC(=O)OCCO:

- C-C: [CH2]OC(=O)OC + [CH2]O, 3.805
- C-O: [CH3] + [O]C(=O)OCCO, 3.826
- C-O: COC([O])=O + [CH2]CO, 3.938
- C-H: COC(=O)OC[CH]O + [H], 3.960
- C-O: [CH2]COC(=O)OC + [OH], 4.154
- C-H: COC(=O)O[CH]CO + [H], 4.310
- C-H: [CH2]OC(=O)OCCO + [H], 4.345
- C-O: CO[C]=O + [O]CCO, 4.437
- C-O: C[O] + O=[C]OCCO, 4.454
- O-H: COC(=O)OCC[O] + [H], 4.640

CC(=O)C=C(O)CO:

- C-H: CC(=O)C=C(O)[CH]O + [H], 3.392
- C-O: [CH2]C(O)=CC(C)=O + [OH], 3.537
- C-C: [CH3] + O=[C]C=C(O)CO, 3.864
- O-H: CC(=O)C=C([O])CO + [H], 4.003
- C-H: [CH2]C(=O)C=C(O)CO + [H], 4.164
- O-H: CC(=O)C=C(O)C[O] + [H], 4.570
- C-C: C[C]=O + [CH]=C(O)CO, 4.700
- C-H: CC(=O)[C]=C(O)CO + [H], 5.047
- C-O: CC(=O)C=[C]CO + [OH], 5.107

Nc1cscc1C(=O)O:

- N-H: [NH]c1cscc1C(=O)O + [H], 3.888
- C-N: [NH2] + O=C(O)c1[c]csc1, 4.720
- C-O: Nc1cscc1[C]=O + [OH], 4.761
- O-H: Nc1cscc1C([O])=O + [H], 4.830
- C-C: Nc1[c]csc1 + O=[C]O, 4.904
- C-H: Nc1cs[c]c1C(=O)O + [H], 5.153
- C-H: Nc1[c]scc1C(=O)O + [H], 5.168